Electron affinities of radicals (calculated, isolated molecules, 298.15 K, ±0.5 kcal/mol)

radical	anion	electron affinity (kcal/mol)
[CH2]C(=O)NCSCCO	[CH2-]C(=O)NCSCCO	49.6
[CH2]S(=O)(=O)c1ccc([N+](=O)[O-])cn1	[CH2-]S(=O)(=O)c1ccc([N+](=O)[O-])cn1	67.2
CC(=O)[N]CSCCO	CC(=O)[N-]CSCCO	73.6
c1ncnc(CC2=C(Sc3cnc4c(n3)CCCC4)N=N[N]2)n1	c1ncnc(Cc2[n-]nnc2Sc2cnc3c(n2)CCCC3)n1	87.3